Conformers of N#CCC(=O)O/N=C/c1ccc(N)cc1, calculated (gas phase, atoms numbered as in the SMILES, hydrogens last, ±0.4 kJ/mol)

conformer	shape	energy above the lowest (kJ/mol)
1	C2-C3-C4-O5 -118°; C3-C4-O6-N7 1°; C4-O6-N7-C8 -175°; N7-C8-C9-C10 -10°; C11-C12-N13-H21 -23°	0.00
2	C2-C3-C4-O5 164°; C3-C4-O6-N7 -178°; C4-O6-N7-C8 -177°; N7-C8-C9-C10 -180°; C11-C12-N13-H21 -24°	1.32
3	C2-C3-C4-O5 0°; C3-C4-O6-N7 0°; C4-O6-N7-C8 180°; N7-C8-C9-C10 0°; C11-C12-N13-H21 -159°	1.73
4	C2-C3-C4-O5 1°; C3-C4-O6-N7 -179°; C4-O6-N7-C8 -179°; N7-C8-C9-C10 0°; C11-C12-N13-H21 -25°	3.59